Spring of single atoms of S and Zn, Zn13S12, computed:

Start (Å):
Zn (3.12, -0.15, 0.01); S (2.39, 1.87, 0.37); S (0.83, 2.85, 0.80); S (-1.07, 2.90, 1.26); Zn (-2.54, 1.69, 1.63); Zn (-2.89, -0.33, 1.96); Zn (-2.21, -1.96, 2.37); S (-0.46, -3.06, 2.80); S (1.36, -2.66, 3.24); S (2.68, -1.45, 3.81); Zn (3.14, 0.44, 4.15); Zn (2.09, 2.38, 4.39); Zn (0.38, 3.00, 4.98); Zn (-1.69, 2.70, 5.23); S (-2.97, 1.15, 5.77); Zn (-2.86, -0.75, 6.09); Zn (-1.75, -2.43, 6.62); Zn (-0.02, -3.05, 6.97); S (1.86, -2.37, 7.39); Zn (2.87, -0.82, 7.83); S (2.89, 1.08, 8.21); S (1.65, 2.50, 8.61); S (-0.36, 2.99, 8.99); S (-1.92, 2.22, 9.50); Zn (-2.99, 0.70, 9.87)

Relaxed: Zn13S12
Energy released: 654 kcal/mol, ±2%

Heated to 2200 K, 1.5 ps at each temperature: Zn11S12 and 2 Zn

---

Star of single atoms of H and O, H10O11:

Start (Å):
O -0.04 3.78 0.04
H -0.29 2.61 0.08
O -0.64 1.72 0.06
H -0.97 0.63 0.03
O -1.42 -0.32 -0.01
H -1.57 -1.43 0.08
O -2.00 -2.37 0.03
H -0.97 -2.14 -0.03
O -0.16 -1.45 0.02
H 0.76 -0.86 0.07
O 1.56 -0.23 0.03
H 2.44 0.38 -0.01
O 3.38 1.07 0.02
H 1.57 1.11 0.05
O 0.42 1.20 0.11
H -1.67 1.09 -0.03
O -2.73 1.07 0.01
H -2.46 0.29 -0.12
O 0.98 -2.10 -0.11
H 1.84 -2.80 0.04
O 1.69 -1.35 0.06

Relaxed: H2O3, 2 H2O2, H2O, 2 HO and O
Energy released: 1033 kcal/mol, ±2%

Relaxed positions (Å):
O (0.52, 3.20, 2.24); H (-0.04, 2.93, 0.31); O (-0.19, 2.41, -0.50); H (-0.30, -0.39, -0.73); O (-0.60, -1.31, -0.87); H (-2.96, 0.10, 0.76); O (-2.94, -0.64, 1.41); H (-1.46, -1.56, 0.81); O (-0.57, -1.81, 0.49); H (1.09, -1.28, 1.19); O (2.07, -1.29, 1.14); H (2.81, -0.22, -0.32); O (2.93, 0.54, -0.93); H (1.32, 1.22, -0.56); O (0.45, 1.17, -0.12); H (-1.99, 1.77, -0.60); O (-2.86, 1.35, -0.52); H (-3.06, 1.00, -1.39); O (2.09, -2.32, -0.91); H (1.13, -2.37, -0.99); O (2.27, -2.55, 0.50)

Heated to 2200 K, 1.5 ps at each temperature: 2 H2O2, H2O, HO2, 3 HO and O

---

Wheel of single atoms of C, Cl and Mg, C11Cl8Mg8:

Start (Å):
Mg 5.76 -0.00 -0.04
C 5.34 1.88 0.02
C 4.39 3.58 -0.05
Mg 2.96 5.04 0.04
Cl 0.82 5.61 -0.03
Mg -0.97 5.49 -0.06
C -2.93 4.92 -0.03
Cl -4.24 3.58 -0.06
C -5.28 1.94 0.00
C -5.75 0.03 0.03
Mg -5.22 -2.04 0.09
C -4.31 -3.49 0.15
Mg -2.91 -4.98 -0.06
C -0.95 -5.51 -0.05
C 0.83 -5.56 -0.02
C 2.84 -5.04 -0.01
Cl 4.33 -3.54 -0.04
Cl 5.23 -1.94 0.01
Mg -3.86 0.02 -0.05
Cl -1.94 0.05 0.01
Cl -0.01 -0.05 0.02
Cl 1.99 -0.05 -0.01
C 3.89 -0.05 0.04
Cl 0.04 -3.85 0.11
Mg -0.02 -2.02 -0.01
C 0.01 2.04 -0.04
Mg 0.01 3.92 0.12

Relaxed: C11Cl8Mg8
Energy released: 59.8 eV, ±2%